# Bonds broken and formed (calculated, isolated molecules, 298.15 K, bond dissociation enthalpies in kJ/mol, from a machine-learned potential, ±2 kJ/mol)

CC(=O)Oc1cnccc1C#N + methane, C → CC(=O)Oc1cnccc1C + hydrogen cyanide, C#N; broken C-C in CC(=O)Oc1cnccc1C#N 550.1, C-H in methane, C 438.0; formed C-C in CC(=O)Oc1cnccc1C 441.7, C-H in hydrogen cyanide, C#N 528.3; ΔH 988.1 - 970.0 = 18.1 kJ/mol